**Conformers, computed (isolated molecules, atoms numbered as in the SMILES, hydrogens last, machine-learned potential, ±0.1 kcal/mol)**

CC(=O)[C@H]1CCC[C@]2(O)SCC[C@H](CCO)[C@H]12

conformer: shape | energy above the lowest (kcal/mol)
- 1: C1-C2-C4-C5 103°; C7-C8-O9-H28 -63°; C12-C13-C14-C15 169°; C13-C14-C15-O16 160°; C14-C15-O16-H38 -79°; C2 on C4 equatorial; O9 on C8 equatorial; S10 on C8 axial; C13 on C17 equatorial; C7 on C8 equatorial; O9 on C8 axial; C14 on C13 equatorial; C4 on C17 axial; hydrogen bond O16-H···O3 2.28 Å | 0.00
- 2: C1-C2-C4-C5 106°; C7-C8-O9-H28 -63°; C12-C13-C14-C15 68°; C13-C14-C15-O16 57°; C14-C15-O16-H38 175°; C2 on C4 equatorial; O9 on C8 equatorial; S10 on C8 axial; C13 on C17 equatorial; C7 on C8 equatorial; O9 on C8 axial; C14 on C13 equatorial; C4 on C17 axial | 1.51
- 3: C1-C2-C4-C5 -54°; C7-C8-O9-H28 -66°; C12-C13-C14-C15 81°; C13-C14-C15-O16 71°; C14-C15-O16-H38 -63°; C2 on C4 equatorial; O9 on C8 equatorial; S10 on C8 axial; C13 on C17 equatorial; C7 on C8 equatorial; O9 on C8 axial; C14 on C13 equatorial; C4 on C17 axial | 1.98
- 4: C1-C2-C4-C5 -53°; C7-C8-O9-H28 -68°; C12-C13-C14-C15 168°; C13-C14-C15-O16 -57°; C14-C15-O16-H38 69°; C2 on C4 equatorial; O9 on C8 equatorial; S10 on C8 axial; C13 on C17 equatorial; C7 on C8 equatorial; O9 on C8 axial; C14 on C13 equatorial; C4 on C17 axial | 2.14
- 5: C1-C2-C4-C5 -56°; C7-C8-O9-H28 -66°; C12-C13-C14-C15 77°; C13-C14-C15-O16 -178°; C14-C15-O16-H38 -61°; C2 on C4 equatorial; O9 on C8 equatorial; S10 on C8 axial; C13 on C17 equatorial; C7 on C8 equatorial; O9 on C8 axial; C14 on C13 equatorial; C4 on C17 axial | 2.60

CC(=O)[C@H]1CCC[C@]2(O)SCC[C@H](CCO)[C@@H]12

- 1: C1-C2-C4-C5 -16°; C7-C8-O9-H28 -74°; C12-C13-C14-C15 73°; C13-C14-C15-O16 55°; C14-C15-O16-H38 31°; C2 on C4 axial; O9 on C8 axial; S10 on C8 equatorial; C13 on C17 equatorial; C7 on C8 equatorial; O9 on C8 axial; C14 on C13 equatorial; C4 on C17 equatorial; hydrogen bond O16-H···O3 2.03 Å | 0.00
- 2: C1-C2-C4-C5 -6°; C7-C8-O9-H28 -73°; C12-C13-C14-C15 142°; C13-C14-C15-O16 -54°; C14-C15-O16-H38 84°; C2 on C4 axial; O9 on C8 axial; S10 on C8 equatorial; C13 on C17 equatorial; C7 on C8 equatorial; O9 on C8 axial; C14 on C13 equatorial; C4 on C17 equatorial; hydrogen bond O16-H···O3 2.00 Å | 1.57
- 3: C1-C2-C4-C5 -178°; C7-C8-O9-H28 -61°; C12-C13-C14-C15 53°; C13-C14-C15-O16 53°; C14-C15-O16-H38 67°; C2 on C4 axial; O9 on C8 axial; S10 on C8 equatorial; C13 on C17 equatorial; C7 on C8 equatorial; O9 on C8 axial; C14 on C13 equatorial; C4 on C17 equatorial | 2.56
- 4: C1-C2-C4-C5 -12°; C7-C8-O9-H28 -75°; C12-C13-C14-C15 -78°; C13-C14-C15-O16 63°; C14-C15-O16-H38 176°; C2 on C4 axial; O9 on C8 axial; S10 on C8 equatorial; C13 on C17 equatorial; C7 on C8 equatorial; O9 on C8 axial; C14 on C13 equatorial; C4 on C17 equatorial | 3.37
- 5: C1-C2-C4-C5 -178°; C7-C8-O9-H28 -61°; C12-C13-C14-C15 57°; C13-C14-C15-O16 -81°; C14-C15-O16-H38 -64°; C2 on C4 axial; O9 on C8 axial; S10 on C8 equatorial; C13 on C17 equatorial; C7 on C8 equatorial; O9 on C8 axial; C14 on C13 equatorial; C4 on C17 equatorial | 3.76